**Enthalpies of isomers, calculated (gas phase, 298.15 K, ±0.3 kcal/mol)**

**C10H14O3**

isomer: relative enthalpy (kcal/mol)
C=C[C@@H](C=O)C[C@H](C=C)OC(C)=O: 0.4
C=C[C@@H](C=O)C[C@@H](C=C)OC(C)=O: 0.0

**C2H5N3O2**

NC(=O)NC(N)=O: 0.0
N=C(CN)[N+](=O)[O-]: 115.0
C/N=N/C[N+](=O)[O-]: 141.0
N[N@@]1C[C@@H]1[N+](=O)[O-]: 155.1
N=C(N)C[N+](=O)[O-]: 104.4